# Calculated bonds broken and formed (isolated molecules, 298.15 K, bond dissociation enthalpies in kJ/mol, from a machine-learned potential, ±2 kJ/mol)

CNC1CNCOC1N + [H][H] (hydrogen) -> CN (methylamine) + NC1CCNCO1
Broken: N-C in CNC1CNCOC1N 346.2, H-H in [H][H] (hydrogen) 435.4
Formed: N-H in CN (methylamine) 416.3, C-H in NC1CCNCO1 424.3
ΔH = 781.6 - 840.6 = -59.0 kJ/mol